Tautomeric equilibria, calculated (isolated molecules, 298.15 K, machine-learned potential, ±0.02 eV):

| tautomer A | tautomer B | ΔH (A to B) (eV) | ΔG (A to B) (eV) | B at equilibrium (%) |
| --- | --- | --- | --- | --- |
| CC(=O)NCNC(=O)C(N)C1CC1 | CC(O)=NCNC(O)C(=N)C1CC1 | 1.516 | 1.552 | <1 |
| CC(=O)NCNC(=O)C(N)C1CC1 | CC(=O)NCNC(O)C(=N)C1CC1 | 0.848 | 0.889 | <1 |
| CC(=O)NCNC(=O)C(N)C1CC1 | C=C(O)NCNC(O)C(=N)C1CC1 | 1.899 | 1.992 | <1 |
| CC(=O)NCNC(=O)C(N)C1CC1 | C=C(O)NCNC(O)C(N)=C1CC1 | 2.612 | 2.681 | <1 |
| CC(=O)NN1CCN(C2CC2)CC1 | C=C(O)NN1CCN(C2CC2)CC1 | 0.921 | 0.963 | <1 |
| CC(=O)NN1CCN(C2CC2)CC1 | CC(O)=NN1CCN(C2CC2)CC1 | 0.190 | 0.223 | <1 |
| CC(=O)CNC(=O)OCC(C)=O | CC(=O)CNC(=O)OC=C(C)O | 0.385 | 0.387 | <1 |
| CC(=O)CNC(=O)OCC(C)=O | CC(O)=CN=C(O)OC=C(C)O | 1.439 | 1.492 | <1 |
| CC(=O)CNC(=O)OCC(C)=O | CC(=O)CN=C(O)OC=C(C)O | 1.196 | 1.270 | <1 |
| CC(=O)CNC(=O)OCC(C)=O | C=C(O)CNC(=O)OCC(C)=O | 0.483 | 0.556 | <1 |
| CC(=O)C1CN(Cc2ccccc2)CCO1 | C=C(O)C1CN(Cc2ccccc2)CCO1 | 0.461 | 0.483 | <1 |
| CC(=O)C1CN(Cc2ccccc2)CCO1 | CC(O)=C1CN(Cc2ccccc2)CCO1 | 0.371 | 0.382 | <1 |